# Geometry, calculated (gas phase, Å, at the energy minimum)

## C/C=C(/OC(=O)c1ccn[nH]1)c1cnnc(OC(F)(F)F)n1, C11H8F3N5O3

Rotational constants (GHz): 0.715, 0.130, 0.121

30
C11H8F3N5O3
C 2.4594 -1.2848 -1.5907
C 1.5863 -0.0829 -1.4484
C 0.7395 0.2029 -0.4559
O 0.1166 1.4593 -0.4854
C -1.2298 1.4357 -0.6502
O -1.8788 0.4292 -0.7686
C -1.7869 2.7842 -0.6477
C -1.2332 4.0456 -0.5424
C -2.3362 4.9110 -0.6058
N -3.4832 4.2402 -0.7388
N -3.1235 2.9585 -0.7624
C 0.4430 -0.5905 0.7395
C -0.0987 -0.0122 1.8960
N -0.3713 -0.7326 2.9742
N -0.1226 -2.0384 2.9603
C 0.3987 -2.5267 1.8447
O 0.6176 -3.8697 1.9328
C 1.2404 -4.5274 0.9143
F 2.4552 -4.0469 0.6747
F 1.3573 -5.7819 1.3020
F 0.5487 -4.4983 -0.2135
N 0.6979 -1.8951 0.7245
H 1.9644 -2.0353 -2.2089
H 3.3863 -1.0062 -2.0879
H 2.6829 -1.7511 -0.6378
H 1.6399 0.6659 -2.2298
H -0.1915 4.2866 -0.4388
H -2.3535 5.9854 -0.5619
H -3.8124 2.2322 -0.8537
H -0.3126 1.0434 1.9656

## C/C=C(\OC(=O)c1ccn[nH]1)c1cnnc(OC(F)(F)F)n1, C11H8F3N5O3

Rotational constants (GHz): 0.717, 0.125, 0.114

30
C11H8F3N5O3
C -2.8091 -0.6517 0.9938
C -1.9300 -0.4209 -0.1845
C -0.6949 0.0778 -0.1340
O -0.1479 0.5102 1.0766
C 0.6718 -0.3776 1.6958
O 0.9360 -1.4686 1.2641
C 1.1936 0.1674 2.9446
C 1.0280 1.3687 3.6071
C 1.8162 1.2356 4.7606
N 2.4219 0.0467 4.8106
N 2.0299 -0.5782 3.7026
C 0.1615 0.2849 -1.3030
C 1.4312 0.8629 -1.2142
N 2.1935 1.0388 -2.2883
N 1.7375 0.6623 -3.4742
C 0.5205 0.1285 -3.4974
O 0.1453 -0.2118 -4.7624
C -1.0851 -0.7565 -4.9858
F -1.1703 -0.9505 -6.2871
F -1.2419 -1.9213 -4.3750
F -2.0708 0.0489 -4.6159
N -0.3023 -0.0906 -2.4938
H -3.0134 -1.7175 1.1002
H -2.3596 -0.2885 1.9138
H -3.7683 -0.1550 0.8516
H -2.2950 -0.6791 -1.1697
H 0.4283 2.2025 3.2922
H 1.9727 1.9435 5.5550
H 2.3500 -1.5084 3.4953
H 1.8507 1.1975 -0.2785

## C1C[C@@H]2c3nnoc3CO[C@@H]2O1, C7H8N2O3

Rotational constants (GHz): 1.689, 0.972, 0.743

20
C7H8N2O3
C 1.3060 1.2258 -0.7551
C 0.5365 0.4231 -1.7930
C -0.0708 -0.6817 -0.9305
C -1.2266 -0.1974 -0.1348
N -2.4242 0.3201 -0.5776
N -3.1312 0.6924 0.3828
O -2.3846 0.4277 1.6174
C -1.2462 -0.1102 1.2108
C -0.1294 -0.5531 2.0816
O 0.6868 -1.4353 1.3257
C 1.0781 -0.9554 0.0670
O 1.7783 0.2654 0.1957
H 0.6612 1.9488 -0.2505
H 2.1675 1.7471 -1.1646
H -0.2150 1.0093 -2.3169
H 1.2208 -0.0086 -2.5229
H -0.3195 -1.5756 -1.5000
H 0.4490 0.3047 2.4314
H -0.4854 -1.1183 2.9387
H 1.7491 -1.7288 -0.3055

## C1C[C@@H]2c3nnoc3CO[C@H]2O1, C7H8N2O3

Rotational constants (GHz): 2.009, 0.796, 0.590

20
C7H8N2O3
C -0.1975 -1.8163 -1.8161
C -0.2883 -0.2758 -1.9044
C -0.6047 0.0465 -0.4566
C -0.3143 1.3265 0.2285
N -0.4704 2.6465 -0.1186
N -0.1087 3.3987 0.8114
O 0.3372 2.5488 1.9284
C 0.1765 1.3120 1.4920
C 0.5260 0.0828 2.2744
O 0.0582 -1.0765 1.5909
C 0.3224 -0.9544 0.2199
O 0.1056 -2.1549 -0.4440
H -1.1449 -2.2902 -2.0658
H 0.5816 -2.2205 -2.4588
H -1.0495 0.0494 -2.6080
H 0.6663 0.1587 -2.1998
H -1.6249 -0.2770 -0.2346
H 0.0484 0.0879 3.2507
H 1.6108 0.0339 2.4142
H 1.3701 -0.6262 0.0962

## CC(=O)N[C@@H]1CCC(=O)[C@H](F)C1, C8H12FNO2

Rotational constants (GHz): 1.842, 0.580, 0.528

24
C8H12FNO2
C -0.3819 -0.7838 3.3232
C -0.6964 0.1661 2.1944
O -1.6014 0.9812 2.2637
N 0.1097 0.0741 1.1044
C -0.0818 0.9541 -0.0360
C -1.2211 0.4763 -0.9396
C -0.8658 -0.8243 -1.6758
C 0.3940 -0.5853 -2.4588
O 0.4744 -0.6195 -3.6649
C 1.5801 -0.1438 -1.6101
F 1.8753 -1.1831 -0.7121
C 1.2209 1.1021 -0.8219
H 0.0050 -0.2052 4.1597
H -1.3039 -1.2599 3.6456
H 0.3470 -1.5437 3.0502
H 0.8032 -0.6499 1.0546
H -0.3623 1.9240 0.3734
H -2.1162 0.3409 -0.3356
H -1.4354 1.2578 -1.6726
H -0.6910 -1.6177 -0.9468
H -1.6558 -1.1340 -2.3551
H 2.4533 -0.0057 -2.2430
H 1.1041 1.9176 -1.5388
H 2.0461 1.3617 -0.1581

## C=CCCC(=O)/C=C(/O)P(C)C, C9H15O2P

Rotational constants (GHz): 1.443, 0.385, 0.352

27
C9H15O2P
C 1.3926 -3.9954 -1.2455
C 1.3548 -2.7308 -0.8276
C 1.6830 -1.5534 -1.6929
C 0.4844 -0.6372 -1.9089
C 0.0747 0.1378 -0.6704
O 0.7548 0.1042 0.3436
C -1.1569 0.9132 -0.8265
C -1.7602 1.7195 0.0740
O -2.9036 2.3226 -0.3585
P -1.3898 2.2216 1.8185
C -1.1935 0.6236 2.6861
C 0.3300 2.8364 1.7217
H 1.1381 -4.8142 -0.5885
H 1.6857 -4.2433 -2.2579
H 1.0613 -2.5104 0.1917
H 2.4827 -0.9728 -1.2301
H 2.0428 -1.9057 -2.6604
H -0.3800 -1.2040 -2.2638
H 0.6989 0.1027 -2.6861
H -1.6487 0.8349 -1.7900
H -3.2410 2.8623 0.3666
H -2.1412 0.0881 2.6648
H -0.9567 0.8471 3.7267
H -0.4056 0.0170 2.2499
H 1.0111 2.0841 1.3355
H 0.6289 3.1239 2.7301
H 0.3536 3.7282 1.0977